**Computed reaction thermochemistry (isolated molecules, 298.15 K, from a machine-learned potential, ±3 kJ/mol)**

reaction: heat of reaction (kJ/mol)
- acetic acid (CC(=O)O) + OC1CCC(Br)CC1 = CC(=O)OC1CCC(Br)CC1 + water (O): -17.1
- CC(=O)OC1CCC(Br)C(Cl)C1 + hydrogen chloride (Cl) = CC(=O)OC1CCC(Br)CC1 + chlorine (ClCl): 122.0
- CC(=O)OC1CC=CCC1 + hydrogen bromide (Br) = CC(=O)OC1CCC(Br)CC1: -75.8
- CC(=O)OC1CCC(Cl)CC1 + hydrogen bromide (Br) = CC(=O)OC1CCC(Br)CC1 + hydrogen chloride (Cl): -8.1
- ethane (CC) + O=COC1CCC(Br)CC1 = CC(=O)OC1CCC(Br)CC1 + methane (C): -42.2
- CC(=O)OC1CCC(Br)CC1Cl + hydrogen chloride (Cl) = CC(=O)OC1CCC(Br)CC1 + chlorine (ClCl): 124.8
- CC(=O)OC1CCC(N)CC1 + hydrogen bromide (Br) = CC(=O)OC1CCC(Br)CC1 + ammonia (N): -22.4
- NC1C(=O)OC(S)C1Cl + hydrogen chloride (Cl) = NC1CC(S)OC1=O + chlorine (ClCl): 114.0
- NC1(Cl)CC(S)OC1=O + hydrogen chloride (Cl) = NC1CC(S)OC1=O + chlorine (ClCl): 135.7
- OCN1CC=CCC1 + hydrogen bromide (Br) = OCN1CCC(Br)CC1: -78.2
- O=CN1CCC(Br)CC1 + hydrogen ([H][H]) = OCN1CCC(Br)CC1: -6.7
- OCN1CCC(Cl)(Br)CC1 + hydrogen chloride (Cl) = OCN1CCC(Br)CC1 + chlorine (ClCl): 118.3
- OCN1CCC(Cl)CC1 + hydrogen bromide (Br) = OCN1CCC(Br)CC1 + hydrogen chloride (Cl): -7.8
- NC1CCN(CO)CC1 + hydrogen bromide (Br) = OCN1CCC(Br)CC1 + ammonia (N): -22.1
- OC(Cl)N1CCC(Br)CC1 + hydrogen chloride (Cl) = OCN1CCC(Br)CC1 + chlorine (ClCl): 152.7